# Calculated geometry (isolated molecules, Å, at the energy minimum)

## CC(C)(C)[C@]12CC[C@H](Oc3ccccc3)[C@@H]1SCCC[C@@H]2N, C19H29NOS

Rotational constants (GHz): 0.473, 0.192, 0.172

51
CC(C)(C)[C@]12CC[C@H](Oc3ccccc3)[C@@H]1SCCC[C@@H]2N
H -0.858 4.633 4.744
C -0.382 1.573 -2.014
H 3.682 -1.482 -0.453
C 0.577 4.167 3.209
H -3.022 -2.174 1.569
C 1.964 0.005 0.788
H -1.428 -2.896 1.390
C -1.704 3.430 3.181
H 1.306 -3.227 -0.162
C -2.406 -2.486 -0.468
H 1.645 1.020 -1.668
H -2.683 3.382 3.636
C 2.838 -1.283 -1.115
H 1.771 3.543 1.526
H 2.724 -2.136 -1.777
H 2.280 -2.559 1.138
H -1.845 1.969 -0.436
C 0.336 -0.633 -1.096
S -1.394 -0.494 1.314
C 1.588 -1.071 -0.239
H -0.547 -3.510 -0.765
H -1.753 -0.248 -0.952
C -0.888 0.012 -0.341
C -0.682 4.129 3.806
H -1.208 1.285 -2.666
N 0.648 -2.460 -2.803
H 1.387 4.703 3.683
H 1.206 -1.817 -3.349
H 0.158 -3.049 -3.464
C -0.234 2.823 1.379
H -1.562 -3.423 -2.173
H -2.298 2.208 1.528
H 1.175 0.179 1.516
C -2.104 -2.142 0.984
O 0.104 2.249 0.189
H -1.020 -1.162 -2.620
H -3.031 -3.382 -0.434
C -1.492 2.771 1.971
H 2.207 0.956 0.319
C -0.327 -1.737 -1.982
C 1.395 -2.387 0.522
H 2.849 -0.335 1.329
H 3.097 -0.405 -1.705
H 0.962 0.204 -3.058
C 0.802 3.520 2.005
C -0.855 1.531 -0.571
C 0.745 0.542 -2.044
H -0.052 2.570 -2.298
C -1.188 -2.835 -1.328
H 0.538 -2.356 1.189
H -3.026 -1.716 -0.934

## CC(C)(C)[C@]12CCC[C@H](Cc3nnno3)[C@H]1CCC2, C15H25N3O

Rotational constants (GHz): 0.875, 0.201, 0.192

44
CC(C)(C)[C@]12CCC[C@H](Cc3nnno3)[C@H]1CCC2
H 0.207 -1.407 -2.997
N 2.992 -2.538 -3.280
H 0.412 0.917 3.075
H -0.802 2.161 2.750
C 2.818 -1.423 -2.637
H 1.215 2.895 -0.329
H -1.484 -1.982 1.693
H 2.147 -2.227 -0.834
H 3.073 -0.734 -0.675
H -1.240 0.545 -2.419
C -0.821 0.408 0.456
C 0.631 -0.123 0.234
C -0.653 1.106 2.975
H -0.065 -1.465 2.608
H 0.790 -1.041 0.803
C -1.852 -0.238 -0.493
H -3.437 -0.250 1.523
C -0.670 1.909 0.127
C -2.831 0.494 2.037
H 2.496 1.018 0.177
N 3.570 -0.905 -4.606
C 0.987 -0.444 -1.232
H -2.760 0.365 -0.481
H -1.655 -1.407 3.347
H -0.840 2.058 -0.940
C -1.327 0.193 1.941
H 0.802 2.953 1.367
H -1.416 2.513 0.643
H -3.129 0.491 3.086
C -0.101 -1.210 -1.968
C 2.302 -1.236 -1.260
H -2.132 -1.224 -0.112
H 1.808 0.893 1.770
C 0.770 2.320 0.483
C -1.393 -0.421 -1.930
H -1.104 0.917 3.951
N 3.468 -2.143 -4.513
C -1.115 -1.250 2.412
C 1.551 1.012 0.721
H 1.148 0.503 -1.761
H -2.175 -0.933 -2.493
H -0.246 -2.185 -1.489
H -3.077 1.475 1.628
O 3.141 -0.358 -3.359

## CC(C)(C)[C@]12CCC[C@H](S(=O)(=O)Nc3ccccc3)[C@H]1COCC2, C19H29NO3S

Rotational constants (GHz): 0.423, 0.155, 0.142

53
CC(C)(C)[C@]12CCC[C@H](S(=O)(=O)Nc3ccccc3)[C@H]1COCC2
S 0.791 -1.034 -2.074
H -0.563 4.486 1.531
H 1.476 2.166 -1.514
C 0.767 -3.618 -1.335
C -1.180 -4.995 -1.034
H -1.056 2.944 -1.828
H -0.437 4.552 -1.508
H 0.198 -0.681 2.189
H -1.061 -3.353 -2.424
C 0.810 -5.452 0.230
H 1.925 -1.624 0.587
O 1.873 -0.198 -2.492
C 0.373 4.234 1.033
H -3.305 0.921 2.181
H 1.847 -0.247 2.616
C 0.183 3.132 -0.016
H -2.638 1.099 -0.772
H -1.006 -6.586 0.398
H 1.104 3.959 1.793
H 1.345 -6.039 0.962
C 1.068 -0.104 1.866
H -1.480 2.631 2.265
C -0.549 -3.934 -1.672
H 0.735 5.138 0.542
H 1.762 3.883 -1.270
H 2.318 0.035 0.116
H -0.338 -1.420 -0.088
H 2.431 -2.480 -1.747
C -0.521 0.698 -0.461
C -0.841 3.658 -1.033
C -2.290 0.716 1.829
O -2.357 -0.253 0.784
H -2.202 -5.232 -1.294
H -1.781 3.942 -0.565
H 1.701 1.876 1.555
C -1.988 0.269 -0.479
H 2.339 2.728 -0.086
H 0.410 1.759 2.715
H 2.467 -4.132 -0.128
O -0.399 -1.121 -2.860
N 1.447 -2.544 -1.966
C 1.444 -4.379 -0.384
H -2.133 -0.534 -1.196
C 0.752 1.378 1.751
H -1.739 0.265 2.656
C -0.283 1.785 0.663
C 0.320 -0.606 -0.405
C 1.530 -0.610 0.512
C 1.513 2.952 -0.760
H -0.316 1.173 -1.419
C -1.631 2.010 1.383
C -0.508 -5.759 -0.086
H -2.325 2.548 0.741

## CC(C)(C)[C@]12CCC[C@H]1[C@H](N)[C@@H](C#N)N[C@]2(C)S(C)(=O)=O, C15H27N3O2S

Rotational constants (GHz): 0.384, 0.326, 0.232

48
CC(C)(C)[C@]12CCC[C@H]1[C@H](N)[C@@H](C#N)N[C@]2(C)S(C)(=O)=O
C 2.097 0.882 1.208
H 0.831 2.716 3.048
N -1.664 -1.856 4.353
H 0.359 -3.525 -0.506
H -1.171 -1.774 -2.391
H 1.733 2.313 -1.084
C 1.885 1.450 -1.720
H 0.882 -2.907 -2.052
H 2.701 0.010 0.973
H -1.905 0.311 2.113
H -0.904 2.091 -1.570
H -3.332 -2.230 1.624
C 1.010 -0.395 -2.988
H -1.371 0.742 -2.603
S -0.284 2.216 0.999
C -1.467 -1.282 3.368
C 0.650 0.539 -1.808
H 1.349 -1.816 0.663
C -1.577 -1.439 0.921
O 0.412 3.266 0.307
H -0.781 1.961 3.334
C 1.207 -1.529 -0.377
H 2.195 -1.376 -0.808
H -1.837 -0.114 -0.732
C -1.010 -2.058 -1.356
C 0.346 -0.238 -0.433
C -0.204 2.648 2.723
H 2.472 1.737 0.664
H 1.212 0.247 -3.845
C -0.538 1.376 -2.299
C 0.624 0.580 0.906
C 0.405 -2.624 -1.117
H -1.791 -2.773 -1.107
O -1.675 1.985 0.700
H 2.217 1.083 2.273
H -1.054 -2.386 1.083
N 0.174 -0.213 2.034
H 2.766 0.897 -1.393
H 0.220 -1.072 -3.284
H 1.915 -0.970 -2.803
H -0.659 3.636 2.746
H 2.096 1.823 -2.722
H -3.527 -0.876 0.725
N -2.994 -1.733 0.810
H 0.540 0.138 2.906
C -1.097 -0.848 -0.420
H -0.222 1.938 -3.179
C -1.235 -0.554 2.115

## CC(C)(C)[C@]12CCC[C@@H]1[C@H](N)[C@@H](C#N)N[C@]2(C)S(C)(=O)=O, C15H27N3O2S

Rotational constants (GHz): 0.372, 0.323, 0.245

48
CC(C)(C)[C@]12CCC[C@@H]1[C@H](N)[C@@H](C#N)N[C@]2(C)S(C)(=O)=O
H -1.853 1.639 -0.432
H 1.967 2.496 -1.081
H -0.981 2.224 1.659
H 2.167 0.495 -0.143
H 1.267 0.353 3.383
H -1.444 -1.139 2.736
H -2.875 -0.977 1.743
H 2.555 -1.000 -0.950
H -0.040 3.659 -1.390
C 0.735 1.171 -2.197
C -1.790 -1.086 1.704
H -2.679 -1.564 -2.124
N -0.054 2.950 -0.667
H 1.873 -1.505 1.139
H -0.091 -0.556 -2.865
H 2.703 1.972 1.495
H -2.875 -1.961 -0.379
C 1.093 -0.896 1.583
H 0.168 1.801 -2.884
C 1.720 1.507 1.580
O -0.425 -3.419 -0.170
C -2.447 -2.260 -1.325
H 1.793 -1.879 -2.259
C 0.280 -0.198 0.457
H 2.795 -0.060 2.652
N 3.041 0.703 -3.398
C -1.216 1.245 2.066
H -2.239 1.294 2.443
H 0.127 3.434 0.203
C 1.011 1.985 -0.910
H -3.146 0.775 0.406
C 1.266 0.997 0.214
O -0.349 -2.861 -2.593
C 0.344 -0.967 -0.928
C 1.766 0.217 2.427
C 1.720 -1.643 -1.202
H 1.051 2.245 2.011
C 2.034 0.905 -2.865
N -0.061 -0.039 -1.992
C -2.169 0.667 -0.072
C -1.184 0.145 0.989
H -0.574 1.034 2.917
S -0.693 -2.498 -1.241
H 1.822 -2.568 -0.641
H -2.280 0.032 -0.935
H -1.549 -2.041 1.248
H 0.494 -1.568 2.187
H -2.778 -3.261 -1.599

## CC(C)(C)[C@]12CCC[C@H]1C2, C10H18

Rotational constants (GHz): 2.250, 1.039, 0.961

28
CC(C)(C)[C@]12CCC[C@H]1C2
C 0.260 0.971 -1.888
H -2.082 -1.493 1.927
C -1.184 -1.133 -0.013
C 2.158 0.941 -0.297
C -2.057 0.615 1.440
H 2.781 1.245 -1.139
C 0.962 0.140 -0.811
H 1.845 1.846 0.227
H 1.369 0.134 2.006
H -1.583 -0.899 -1.002
C -0.029 -0.189 0.304
H -3.257 -1.069 0.702
H 0.953 1.203 -2.698
H 2.775 0.348 0.376
H -2.614 1.261 0.757
H 0.679 -1.735 -1.883
H -0.007 -0.983 2.397
C -0.577 0.855 1.246
H 2.219 -0.939 -2.205
H -0.589 0.442 -2.320
C 1.484 -1.158 -1.429
C -2.250 -0.858 1.058
C 0.374 -0.200 1.756
H 1.963 -1.780 -0.671
H -0.103 1.912 -1.471
H -0.212 1.872 1.204
H -0.878 -2.180 -0.025
H -2.401 0.829 2.452